# Computed bond strengths (gas phase, 298.15 K, from a machine-learned potential, ±0.5 kcal/mol)

## COC(=O)c1cc(CN)n[nH]1

| bond | radicals formed | bond dissociation enthalpy (kcal/mol) |
| --- | --- | --- |
| C-N | [CH2]c1cc(C(=O)OC)[nH]n1 + [NH2] (amino radical) | 75.6 |
| C-H | COC(=O)c1cc([CH]N)n[nH]1 + [H] (hydrogen atom) | 83.8 |
| C-O | [CH3] (methyl radical) + NCc1cc(C([O])=O)[nH]n1 | 90.1 |
| C-H | [CH2]OC(=O)c1cc(CN)n[nH]1 + [H] (hydrogen atom) | 99.4 |
| N-H | COC(=O)c1cc(C[NH])n[nH]1 + [H] (hydrogen atom) | 100.1 |
| C-O | C[O] (methoxy radical) + NCc1cc([C]=O)[nH]n1 | 101.6 |
| C-C | COC(=O)c1c[c]n[nH]1 + [CH2]N | 101.8 |
| N-H | COC(=O)C1=CC(CN)=N[N]1 + [H] (hydrogen atom) | 109.2 |
| C-C | CO[C]=O + NCc1c[c][nH]n1 | 114.7 |
| C-H | COC(=O)c1[c]c(CN)n[nH]1 + [H] (hydrogen atom) | 121.2 |

## O=C(Cc1cccnc1)N1CCc2nncnc2C1

| bond | radicals formed | bond dissociation enthalpy (kcal/mol) |
| --- | --- | --- |
| C-C | O=[C]N1CCc2nncnc2C1 + [CH2]c1cccnc1 | 76.1 |
| C-H | O=C(Cc1cccnc1)N1[CH]c2ncnnc2CC1 + [H] (hydrogen atom) | 79.9 |
| C-H | O=C(Cc1cccnc1)N1C[CH]c2nncnc2C1 + [H] (hydrogen atom) | 89.2 |
| C-H | O=C([CH]c1cccnc1)N1CCc2nncnc2C1 + [H] (hydrogen atom) | 89.3 |
| C-N | O=[C]Cc1cccnc1 + c1nnc2c(n1)C[N]CC2 | 93.7 |
| C-H | O=C(Cc1cccnc1)N1[CH]Cc2nncnc2C1 + [H] (hydrogen atom) | 95.2 |
| C-C | [CH2]C(=O)N1CCc2nncnc2C1 + [c]1cccnc1 | 102.0 |
| C-H | O=C(Cc1[c]nccc1)N1CCc2nncnc2C1 + [H] (hydrogen atom) | 106.8 |
| C-H | O=C(Cc1cc[c]nc1)N1CCc2nncnc2C1 + [H] (hydrogen atom) | 107.8 |
| C-H | O=C(Cc1cccnc1)N1CCc2nn[c]nc2C1 + [H] (hydrogen atom) | 110.7 |
| C-H | O=C(Cc1[c]ccnc1)N1CCc2nncnc2C1 + [H] (hydrogen atom) | 112.5 |
| C-H | O=C(Cc1c[c]cnc1)N1CCc2nncnc2C1 + [H] (hydrogen atom) | 113.5 |

## N#CC1(C(F)(F)F)CCCSC1

| bond | radicals formed | bond dissociation enthalpy (kcal/mol) |
| --- | --- | --- |
| C-C | N#C[C]1CCCSC1 + F[C](F)F | 85.0 |
| C-H | N#CC1(C(F)(F)F)[CH]SCCC1 + [H] (hydrogen atom) | 93.7 |
| C-H | N#CC1(C(F)(F)F)CC[CH]SC1 + [H] (hydrogen atom) | 94.0 |
| C-H | N#CC1(C(F)(F)F)C[CH]CSC1 + [H] (hydrogen atom) | 98.9 |
| C-H | N#CC1(C(F)(F)F)[CH]CCSC1 + [H] (hydrogen atom) | 101.0 |
| C-C | [C]#N + FC(F)(F)[C]1CCCSC1 | 113.0 |
| C-F | N#CC1([C](F)F)CCCSC1 + [F] (fluorine atom) | 126.3 |